**Reaction thermochemistry (computed, isolated molecules, 298.15 K, ±4 kJ/mol)**

reaction: type, ΔH (kJ/mol), ΔG (kJ/mol)
Clc1ccc(CO[SiH2]c2ccc(Cl)cc2)cc1 + chlorine (ClCl) → Clc1ccc([SiH2]OCc2ccc(Cl)c(Cl)c2)cc1 + hydrogen chloride (Cl): chlorination of the aromatic ring, -116, -112
Clc1ccc(CO[SiH2]c2ccc(Cl)cc2)cc1 + chlorine (ClCl) → Clc1ccc([SiH2]OC(Cl)c2ccc(Cl)cc2)cc1 + hydrogen chloride (Cl): chlorination of a saturated carbon, -130, -126
Clc1ccc(CO[SiH2]c2ccccc2)cc1 + chlorine (ClCl) → Clc1ccc(CO[SiH2]c2cccc(Cl)c2)cc1 + hydrogen chloride (Cl): chlorination of the aromatic ring, -126, -122
Clc1ccc(CO[SiH2]c2ccccc2)cc1 + methane (C) → CO[SiH2]c1ccccc1 + Cc1ccc(Cl)cc1: exchange of groups with methane, 26, 6
FC(F)(F)OCO[SiH2]C1CC1 + chlorine (ClCl) → FC(F)(F)OCO[SiH2]C1(Cl)CC1 + hydrogen chloride (Cl): chlorination of a saturated carbon, -115, -112
FC(F)(F)OCO[SiH2]C1CC1 + hydrogen ([H][H]) → CC(C)[SiH2]OCOC(F)(F)F: opening of the three-membered ring with hydrogen, -139, -108